Enthalpies of homolysis of CSSCCl, computed (isolated molecules, 298.15 K, from a machine-learned potential, ±0.017 eV):

| bond | radicals formed | enthalpy of homolysis (eV) |
| --- | --- | --- |
| C-S | CS[S] + [CH2]Cl | 2.429 |
| C-S | methyl radical ([CH3]) + [S]SCCl | 2.642 |
| S-S | C[S] + [S]CCl | 2.845 |
| C-Cl | [CH2]SSC + chlorine atom ([Cl]) | 3.351 |
| C-H | CSS[CH]Cl + hydrogen atom ([H]) | 4.055 |
| C-H | [CH2]SSCCl + hydrogen atom ([H]) | 4.172 |